Conformers (computed, isolated molecules, atoms numbered as in the SMILES, hydrogens last, ±0.4 kJ/mol)

C/C(O)=C\C(=O)CBr

conformer,shape,relative energy (kJ/mol)
1,C1-C2-O3-H12 178°; C2-C4-C5-O6 0°; C4-C5-C7-Br8 58°,0.00
2,C1-C2-O3-H12 178°; C2-C4-C5-O6 -3°; C4-C5-C7-Br8 62°,0.55
3,C1-C2-O3-H12 -179°; C2-C4-C5-O6 5°; C4-C5-C7-Br8 60°,0.55
4,C1-C2-O3-H12 0°; C2-C4-C5-O6 1°; C4-C5-C7-Br8 63°,3.96

C=C[C@@H](C)S/C=C\c1ccc([N+](=O)[O-])cc1

conformer,shape,relative energy (kJ/mol)
1,C1-C2-C3-C4 125°; C2-C3-S5-C6 63°; C3-S5-C6-C7 167°; C6-C7-C8-C9 21°; C10-C11-N12-O13 0°,0.00
2,C1-C2-C3-C4 -4°; C2-C3-S5-C6 162°; C3-S5-C6-C7 165°; C6-C7-C8-C9 -161°; C10-C11-N12-O13 -180°,6.10
3,C1-C2-C3-C4 123°; C2-C3-S5-C6 173°; C3-S5-C6-C7 162°; C6-C7-C8-C9 23°; C10-C11-N12-O13 180°,7.28
4,C1-C2-C3-C4 -136°; C2-C3-S5-C6 -66°; C3-S5-C6-C7 -166°; C6-C7-C8-C9 -17°; C10-C11-N12-O13 0°,8.77

O=C(Nc1ccccc1)n1cnc2c1CCS2

conformer,shape,relative energy (kJ/mol)
1,O1-C2-N3-C4 -2°; C2-N3-C4-C5 177°; O1-C2-N10-C11 -5°,0.00
2,O1-C2-N3-C4 -4°; C2-N3-C4-C5 -5°; O1-C2-N10-C11 165°,1.55
3,O1-C2-N3-C4 148°; C2-N3-C4-C5 160°; O1-C2-N10-C11 -33°,8.78
4,O1-C2-N3-C4 148°; C2-N3-C4-C5 -32°; O1-C2-N10-C11 152°,11.41